Conformers, calculated (isolated molecules, atoms numbered as in the SMILES, hydrogens last, ±0.1 kcal/mol):

C/C(=C/C(F)F)C(F)F

conformer: shape | energy above the lowest (kcal/mol)
1: C2-C3-C4-F5 122°; C1-C2-C7-F8 -56° | 0.00
2: C2-C3-C4-F5 111°; C1-C2-C7-F8 47° | 1.23

15
C/C(=C/C(F)F)C(F)F conformer 1, 0.00 kcal/mol
C 0.74 -0.33 -1.77
C 0.12 -0.01 -0.45
C 0.49 -0.60 0.69
C -0.05 -0.38 2.05
F -0.53 -1.55 2.54
F 0.95 0.01 2.88
C -0.97 1.02 -0.50
F -0.49 2.16 -1.06
F -1.97 0.58 -1.31
H 1.51 -1.09 -1.66
H -0.01 -0.68 -2.47
H 1.20 0.57 -2.20
H 1.29 -1.34 0.66
H -0.85 0.36 2.13
H -1.42 1.28 0.46

15
C/C(=C/C(F)F)C(F)F conformer 2, 1.23 kcal/mol
C 1.15 -1.43 0.66
C 0.22 -0.31 0.26
C 0.17 0.14 -0.99
C -0.69 1.20 -1.58
F 0.08 2.27 -1.92
F -1.21 0.72 -2.75
C -0.64 0.16 1.40
F 0.13 0.34 2.51
F -1.25 1.35 1.15
H 1.66 -1.82 -0.22
H 1.89 -1.07 1.37
H 0.60 -2.24 1.13
H 0.83 -0.31 -1.72
H -1.51 1.56 -0.97
H -1.41 -0.56 1.66

C/C(=C\C(F)F)C(F)F

1: C2-C3-C4-F5 122°; C1-C2-C7-F8 -58° | 0.00
2: C2-C3-C4-F5 -59°; C1-C2-C7-F8 -58° | 1.51

15
C/C(=C\C(F)F)C(F)F conformer 1, 0.00 kcal/mol
C 1.24 0.35 0.86
C -0.03 0.42 0.08
C -0.66 -0.58 -0.55
C -0.21 -1.99 -0.59
F -1.18 -2.79 -0.09
F -0.03 -2.37 -1.89
C -0.66 1.78 -0.00
F -0.91 2.25 1.25
F 0.20 2.66 -0.58
H 1.98 1.03 0.43
H 1.06 0.68 1.89
H 1.66 -0.65 0.89
H -1.58 -0.39 -1.08
H 0.71 -2.20 -0.06
H -1.59 1.79 -0.57

15
C/C(=C\C(F)F)C(F)F conformer 2, 1.51 kcal/mol
C 0.61 -0.95 -0.97
C 0.32 0.25 -0.14
C -0.67 0.39 0.75
C -1.68 -0.67 1.07
F -2.37 -1.05 -0.04
F -1.07 -1.80 1.54
C 1.23 1.43 -0.33
F 2.51 1.07 -0.07
F 1.20 1.83 -1.63
H 0.57 -0.69 -2.03
H 1.63 -1.29 -0.77
H -0.08 -1.76 -0.78
H -0.78 1.32 1.29
H -2.40 -0.36 1.81
H 0.98 2.28 0.30

CSc1ccc2ccc(CCO)cc2c1

1: C1-S2-C3-C4 -180°; C8-C9-C10-C11 -77°; C9-C10-C11-O12 -62°; C10-C11-O12-H27 57° | 0.00
2: C1-S2-C3-C4 179°; C8-C9-C10-C11 87°; C9-C10-C11-O12 -62°; C10-C11-O12-H27 62° | 0.48
3: C1-S2-C3-C4 60°; C8-C9-C10-C11 80°; C9-C10-C11-O12 63°; C10-C11-O12-H27 -58° | 1.42
4: C1-S2-C3-C4 -54°; C8-C9-C10-C11 90°; C9-C10-C11-O12 -61°; C10-C11-O12-H27 62° | 1.83

CC(C)(C)c1cnc(Br)c(O)n1

1: C1-C2-C5-C6 0°; C8-C10-O11-H23 -180° | 0.00
2: C1-C2-C5-C6 0°; C8-C10-O11-H23 0° | 0.49
3: C1-C2-C5-C6 -180°; C8-C10-O11-H23 180° | 1.18
4: C1-C2-C5-C6 180°; C8-C10-O11-H23 0° | 1.70

COC(=O)[C@H]1C(=O)N[C@H]1c1ccc(C)cc1

1: C1-O2-C3-O4 4°; O2-C3-C5-C6 -19°; N8-C9-C10-C11 -163° | 0.00
2: C1-O2-C3-O4 4°; O2-C3-C5-C6 -20°; N8-C9-C10-C11 -168° | 0.01
3: C1-O2-C3-O4 -3°; O2-C3-C5-C6 171°; N8-C9-C10-C11 -157° | 0.18
4: C1-O2-C3-O4 -3°; O2-C3-C5-C6 170°; N8-C9-C10-C11 -157° | 0.21

COC(=O)[C@H]1C(=O)N[C@@H]1c1ccc(C)cc1

1: C1-O2-C3-O4 3°; O2-C3-C5-C6 99°; N8-C9-C10-C11 -36° | 0.00
2: C1-O2-C3-O4 3°; O2-C3-C5-C6 99°; N8-C9-C10-C11 156° | 0.01
3: C1-O2-C3-O4 3°; O2-C3-C5-C6 99°; N8-C9-C10-C11 147° | 0.01
4: C1-O2-C3-O4 -2°; O2-C3-C5-C6 -58°; N8-C9-C10-C11 147° | 1.17
5: C1-O2-C3-O4 -2°; O2-C3-C5-C6 -53°; N8-C9-C10-C11 148° | 1.18